**Bonds broken and formed (calculated, gas phase, 298.15 K, bond dissociation enthalpies in kJ/mol, ±2 kJ/mol)**

C#CCn1nnc(F)n1 + C → Cn1nnc(F)n1 + C#CC; broken N-C in C#CCn1nnc(F)n1 349.0, C-H in C 438.0; formed N-C in Cn1nnc(F)n1 413.7, C-H in C#CC 382.9; ΔH 787.0 - 796.6 = -9.6 kJ/mol

CBOC(F)(F)F + O → OC(F)(F)F + CBO; broken C-O in CBOC(F)(F)F 407.5, O-H in O 496.4; formed C-O in OC(F)(F)F 479.6, O-H in CBO 430.9; ΔH 903.9 - 910.5 = -6.6 kJ/mol